## Enthalpies of homolysis of C=CN(C)CC(C)(C)C, calculated (isolated molecules, 298.15 K, ±0.5 kcal/mol)

{"bond": "C-N", "radicals_formed": "vinyl radical, [CH]=C + C[N]CC(C)(C)C", "enthalpy_of_homolysis_kcal_per_mol": 94.0}
{"bond": "C-N", "radicals_formed": "C=C[N]CC(C)(C)C + methyl radical, [CH3]", "enthalpy_of_homolysis_kcal_per_mol": 67.7}
{"bond": "C-N", "radicals_formed": "C=C[N]C + [CH2]C(C)(C)C", "enthalpy_of_homolysis_kcal_per_mol": 69.9}
{"bond": "C-C", "radicals_formed": "[CH2]N(C)C=C + tert-butyl radical, C[C](C)C", "enthalpy_of_homolysis_kcal_per_mol": 76.7}
{"bond": "C-C", "radicals_formed": "C=CN(C)C[C](C)C + methyl radical, [CH3]", "enthalpy_of_homolysis_kcal_per_mol": 86.6}
{"bond": "C-H", "radicals_formed": "[CH]=CN(C)CC(C)(C)C + hydrogen atom, [H]", "enthalpy_of_homolysis_kcal_per_mol": 112.9}
{"bond": "C-H", "radicals_formed": "C=[C]N(C)CC(C)(C)C + hydrogen atom, [H]", "enthalpy_of_homolysis_kcal_per_mol": 106.7}
{"bond": "C-H", "radicals_formed": "[CH2]N(C=C)CC(C)(C)C + hydrogen atom, [H]", "enthalpy_of_homolysis_kcal_per_mol": 90.2}
{"bond": "C-H", "radicals_formed": "C=CN(C)[CH]C(C)(C)C + hydrogen atom, [H]", "enthalpy_of_homolysis_kcal_per_mol": 95.7}
{"bond": "C-H", "radicals_formed": "[CH2]C(C)(C)CN(C)C=C + hydrogen atom, [H]", "enthalpy_of_homolysis_kcal_per_mol": 102.1}